Conformers, computed (isolated molecules, atoms numbered as in the SMILES, hydrogens last, machine-learned potential, ±0.4 kJ/mol)

**CCO[C@]1(NC)CC[C@@H]2C[C@H](CF)C[C@H](F)[C@@H]21**

conformer,shape,ΔE (kJ/mol)
1,C1-C2-O3-C4 -171°; C2-O3-C4-N5 -53°; O3-C4-N5-C6 -54°; C10-C11-C12-F13 180°,0.00
2,C1-C2-O3-C4 -173°; C2-O3-C4-N5 -52°; O3-C4-N5-C6 -54°; C10-C11-C12-F13 65°,0.42
3,C1-C2-O3-C4 107°; C2-O3-C4-N5 66°; O3-C4-N5-C6 43°; C10-C11-C12-F13 64°,3.11
4,C1-C2-O3-C4 -174°; C2-O3-C4-N5 65°; O3-C4-N5-C6 68°; C10-C11-C12-F13 -60°,5.11
5,C1-C2-O3-C4 -171°; C2-O3-C4-N5 -53°; O3-C4-N5-C6 -53°; C10-C11-C12-F13 63°; C8 on C9 axial; C12 on C11 axial; F16 on C15 axial; C4 on C17 equatorial,5.28

**CCO[C@]1(NC2CCCCCC2)NCC[C@H]1C(C)=O**

conformer,shape,ΔE (kJ/mol)
1,C1-C2-O3-C4 -167°; C2-O3-C4-N5 72°; O3-C4-N5-C6 24°; C4-N5-C6-C7 75°; C15-C16-C17-C18 -134°; hydrogen bond N13-H···O19 2.28 Å,0.00
2,C1-C2-O3-C4 -179°; C2-O3-C4-N5 66°; O3-C4-N5-C6 41°; C4-N5-C6-C7 67°; C15-C16-C17-C18 -92°; hydrogen bond N5-H···O19 2.20 Å,1.77
3,C1-C2-O3-C4 -168°; C2-O3-C4-N5 65°; O3-C4-N5-C6 76°; C4-N5-C6-C7 160°; C15-C16-C17-C18 -96°,4.17
4,C1-C2-O3-C4 109°; C2-O3-C4-N5 59°; O3-C4-N5-C6 78°; C4-N5-C6-C7 162°; C15-C16-C17-C18 -95°,6.34
5,C1-C2-O3-C4 165°; C2-O3-C4-N5 -62°; O3-C4-N5-C6 -67°; C4-N5-C6-C7 -164°; C15-C16-C17-C18 48°,14.26

**CCO[C@]1(NC2CCCCCC2)NCC[C@@H]1C(C)=O**

conformer,shape,ΔE (kJ/mol)
1,C1-C2-O3-C4 -163°; C2-O3-C4-N5 67°; O3-C4-N5-C6 52°; C4-N5-C6-C7 108°; C15-C16-C17-C18 148°,0.00
2,C1-C2-O3-C4 -169°; C2-O3-C4-N5 -44°; O3-C4-N5-C6 -56°; C4-N5-C6-C7 140°; C15-C16-C17-C18 142°,14.25
3,C1-C2-O3-C4 -173°; C2-O3-C4-N5 -42°; O3-C4-N5-C6 -90°; C4-N5-C6-C7 70°; C15-C16-C17-C18 146°,14.31
4,C1-C2-O3-C4 -166°; C2-O3-C4-N5 -51°; O3-C4-N5-C6 -55°; C4-N5-C6-C7 -94°; C15-C16-C17-C18 -49°,16.59
5,C1-C2-O3-C4 172°; C2-O3-C4-N5 -65°; O3-C4-N5-C6 -66°; C4-N5-C6-C7 -165°; C15-C16-C17-C18 111°,21.74

**CCO[C@@]1(NCc2cccc(/C=N/O)c2B(O)O)C[C@H](CC)C1**

conformer,shape,ΔE (kJ/mol)
1,C1-C2-O3-C4 -173°; C2-O3-C4-N5 -62°; O3-C4-N5-C6 -50°; C4-N5-C6-C7 175°; N5-C6-C7-C8 -127°,0.00
2,C1-C2-O3-C4 160°; C2-O3-C4-N5 168°; O3-C4-N5-C6 -67°; C4-N5-C6-C7 141°; N5-C6-C7-C8 72°; hydrogen bond O17-H···O3 1.83 Å,1.34
3,C1-C2-O3-C4 -171°; C2-O3-C4-N5 -56°; O3-C4-N5-C6 -68°; C4-N5-C6-C7 -173°; N5-C6-C7-C8 -91°,9.62
4,C1-C2-O3-C4 179°; C2-O3-C4-N5 64°; O3-C4-N5-C6 50°; C4-N5-C6-C7 170°; N5-C6-C7-C8 -78°,10.83
5,C1-C2-O3-C4 -131°; C2-O3-C4-N5 68°; O3-C4-N5-C6 169°; C4-N5-C6-C7 175°; N5-C6-C7-C8 128°,34.74

**CCO[C@@]1(NCc2cccc(/C=N/O)c2B(O)O)C[C@@H](CC)C1**

conformer,shape,ΔE (kJ/mol)
1,C1-C2-O3-C4 -179°; C2-O3-C4-N5 66°; O3-C4-N5-C6 49°; C4-N5-C6-C7 170°; N5-C6-C7-C8 -80°,0.00
2,C1-C2-O3-C4 -170°; C2-O3-C4-N5 -169°; O3-C4-N5-C6 47°; C4-N5-C6-C7 66°; N5-C6-C7-C8 -108°; hydrogen bond O18-H···N5 1.83 Å,16.84
3,C1-C2-O3-C4 -169°; C2-O3-C4-N5 -58°; O3-C4-N5-C6 -66°; C4-N5-C6-C7 -180°; N5-C6-C7-C8 -86°,34.23
4,C1-C2-O3-C4 -146°; C2-O3-C4-N5 73°; O3-C4-N5-C6 176°; C4-N5-C6-C7 179°; N5-C6-C7-C8 136°,36.14
5,C1-C2-O3-C4 -168°; C2-O3-C4-N5 -62°; O3-C4-N5-C6 -175°; C4-N5-C6-C7 -178°; N5-C6-C7-C8 -127°,42.51

**CCO[C@@]1(NCc2cccc(/C=N\O)c2B(O)O)C[C@H](CC)C1**

conformer,shape,ΔE (kJ/mol)
1,C1-C2-O3-C4 68°; C2-O3-C4-N5 51°; O3-C4-N5-C6 52°; C4-N5-C6-C7 -165°; N5-C6-C7-C8 107°; hydrogen bond O18-H···N5 1.85 Å,0.00
2,C1-C2-O3-C4 170°; C2-O3-C4-N5 58°; O3-C4-N5-C6 54°; C4-N5-C6-C7 93°; N5-C6-C7-C8 -146°,6.06
3,C1-C2-O3-C4 174°; C2-O3-C4-N5 63°; O3-C4-N5-C6 49°; C4-N5-C6-C7 168°; N5-C6-C7-C8 -8°,33.28
4,C1-C2-O3-C4 173°; C2-O3-C4-N5 -66°; O3-C4-N5-C6 -104°; C4-N5-C6-C7 167°; N5-C6-C7-C8 120°,44.09